Computed positions (Å) and forces (eV/Å, ±0.009), a distorted molecule. Atoms in the order of the SMILES, hydrogens last

C[C@H]1CC[C@@H]1C(F)F:

Energy above the relaxed shape: 0.262 eV

atom  x (Å)   y (Å)   z (Å)   Fx (eV/Å)  Fy (eV/Å)  Fz (eV/Å)
C1    -1.562  -0.540  1.223   -0.797     -0.129     -0.478
C2    -0.184  -0.260  0.713   2.022      -0.862     -0.404
C3    0.707   -1.480  0.110   -2.322     0.870      0.215
C4    1.232   -0.513  -0.949  -1.127     0.196      0.866
C5    0.020   0.404   -0.675  -0.156     0.295      0.424
C6    0.226   1.879   -0.702  0.858      1.139      0.222
F7    -0.855  2.566   -0.196  0.294      -0.531     -0.460
F8    1.277   2.225   0.133   -0.309     -0.211     -0.276
H9    -2.165  -1.090  0.446   0.523      0.573      0.702
H10   -1.527  -1.176  2.115   -0.068     0.246      -0.109
H11   -2.067  0.416   1.450   0.048      -0.551     0.017
H12   0.480   0.240   1.463   -0.767     -0.202     -0.556
H13   1.377   -1.906  0.817   0.562      -0.594     0.260
H14   -0.006  -2.211  -0.334  0.683      0.230      0.369
H15   1.311   -0.896  -1.923  0.302      -0.402     -1.302
H16   2.128   -0.054  -0.623  0.934      0.492      0.156
H17   -0.815  0.195   -1.333  -0.202     -0.250     -0.169
H18   0.502   2.308   -1.690  -0.476     -0.310     0.523